**Calculated bonds broken and formed (gas phase, 298.15 K, bond dissociation enthalpies in kJ/mol, ±3 kJ/mol)**

CC(=O)c1ccc2nc(-c3ccccc3)[nH]c2c1 + O -> CC(=O)O + c1ccc(-c2nc3ccccc3[nH]2)cc1; broken C-C in CC(=O)c1ccc2nc(-c3ccccc3)[nH]c2c1 416.2, O-H in O 496.4; formed C-O in CC(=O)O 457.5, C-H in c1ccc(-c2nc3ccccc3[nH]2)cc1 473.3; ΔH 912.6 - 930.8 = -18.2 kJ/mol

CC(=O)c1nc(C#N)c[nH]1 + OO -> N#Cc1c[nH]c(O)n1 + CC(=O)O; broken C-C in CC(=O)c1nc(C#N)c[nH]1 447.3, O-O in OO 209.5; formed C-O in N#Cc1c[nH]c(O)n1 504.3, C-O in CC(=O)O 457.5; ΔH 656.8 - 961.8 = -305.0 kJ/mol